Proton affinities, calculated (isolated molecules, 298.15 K, ±0.5 kcal/mol)

O=[N+]([O-])c1cnns1:

ion formed	atom	proton affinity (kcal/mol)
O=[N+]([O-])c1c[nH+]ns1	N	192.9
O=[N+]([O-])c1cn[nH+]s1	N	186.5

C1CCSCOC1:

ion formed	atom	proton affinity (kcal/mol)
C1CC[SH+]COC1	S	203.0
C1CCSC[OH+]C1	O	197.3

CSC(C)CS(C)(=O)=O:

ion formed	atom	proton affinity (kcal/mol)
C[SH+]C(C)CS(C)(=O)=O	S	206.3
CSC(C)CS(C)(=O)=[OH+]	O	205.3

NCC1CCC(Cl)C1:

ion formed	atom	proton affinity (kcal/mol)
[NH3+]CC1CCC(Cl)C1	N	225.3

CN=C(C)CN:

ion formed	atom	proton affinity (kcal/mol)
C[NH+]=C(C)CN	N	238.1

C1Cc2[nH]nnc2S1:

ion formed	atom	proton affinity (kcal/mol)
C1Cc2[nH]n[nH+]c2S1	N	219.7
C1Cc2[nH][nH+]nc2S1	N	208.7
C1Cc2[nH]nnc2[SH+]1	S	192.9

CC(=O)NCC=CF:

ion formed	atom	proton affinity (kcal/mol)
CC(=[OH+])NCC=CF	O	213.5

FC(F)c1nccs1:

ion formed	atom	proton affinity (kcal/mol)
FC(F)c1[nH+]ccs1	N	208.8